# Tautomeric equilibria, computed (gas phase, 298.15 K, ±2 kJ/mol)

tautomer A                      tautomer B                      ΔH (A to B) (kJ/mol)  ΔG (A to B) (kJ/mol)
CC(C)(C)CC(=O)C=CCC(F)(F)F      CC(C)(C)CC(=O)CC=CC(F)(F)F      14                    14
CC(C)(C)CC(=O)C=CCC(F)(F)F      CC(C)(C)C=C(O)C=CCC(F)(F)F      40                    40
CC(C)(C)CC(=O)C=CCC(F)(F)F      CC(C)(C)CC(O)=CC=CC(F)(F)F      33                    33
CC(C)(C)CC(=O)C=CCC(F)(F)F      CC(C)(C)C=C(O)CC=CC(F)(F)F      62                    62
CC(C)(C)CC(=O)C=CCC1CC1         CC(C)(C)C=C(O)CC=CC1CC1         50                    51
CC(C)(C)CC(=O)C=CCC1CC1         CC(C)(C)CC(=O)CC=CC1CC1         8                     7
CC(C)(C)CC(=O)C=CCC1CC1         CC(C)(C)CC(O)=CC=CC1CC1         29                    30
CC(C)(C)CC(=O)C=CCC1CC1         CC(C)(C)C=C(O)C=CCC1CC1         44                    42
CC(C)(C)CC(=O)C=CCCc1ccccc1     CC(C)(C)CC(O)=CC=CCc1ccccc1     36                    36
CC(C)(C)CC(=O)C=CCCc1ccccc1     CC(C)(C)C=C(O)C=CCCc1ccccc1     50                    48
CC(C)(C)CC(=O)C=CCCc1ccccc1     CC(C)(C)C=C(O)CC=CCc1ccccc1     55                    55
CC(C)(C)CC(=O)C=CCCc1ccccc1     CC(C)(C)CC(=O)CC=CCc1ccccc1     14                    12
CC(C)(C)CC(=O)C=CCF             CC(C)(C)C=C(O)C=CCF             44                    45
CC(C)(C)CC(=O)C=CCS             CC(C)(C)C=C(O)C=CCS             43                    40
CC(C)(C)CC(=O)C=CCS(C)(=O)=O    CC(C)(C)C=C(O)C=CCS(C)(=O)=O    34                    36
CC(C)(C)CC(=O)C=CC[N+](=O)[O-]  CC(C)(C)C=C(O)CC=C=[N+]([O-])O  203                   203
CC(C)(C)CC(=O)C=CC[N+](=O)[O-]  CC(C)(C)C=C(O)C=CC[N+](=O)[O-]  35                    38
CC(C)(C)CC(=O)C=CC[N+](=O)[O-]  CC(C)(C)CC(=O)CC=C=[N+]([O-])O  162                   159
CC(C)(C)CC(=O)C=CC[N+](=O)[O-]  CC(C)(C)CC(=O)CC=C[N+](=O)[O-]  4                     4
CC(C)(C)CC=CC(=O)CBr            CC(C)(C)C=CCC(=O)CBr            10                    9
CC(C)(C)CC=CC(=O)CBr            CC(C)(C)C=CCC(O)=CBr            39                    39
CC(C)(C)CC=CC(=O)CBr            CC(C)(C)CC=CC(O)=CBr            26                    26
CC(C)(C)CC=CC(=O)CBr            CC(C)(C)C=CC=C(O)CBr            24                    24